Molecules in contact (computed, gas phase, best geometry found, against the relaxed molecules far apart, machine-learned potential, ±0.1 kcal/mol)

pair,interaction energy (kcal/mol)
C=C[C@@H](C)Cl with CS,-4.3
C=C[C@@H](C)N=O with N#Cc1ccccc1,-5.2
CO[C@@H](O)CF with CC(N)=O,-11.5